Conformers (calculated, isolated molecules, atoms numbered as in the SMILES, hydrogens last, machine-learned potential, ±0.4 kJ/mol)

c1cnc(OC[C@@H]2N[C@@H]3CNCC[C@@H]23)cn1

conformer	shape	relative energy (kJ/mol)
1	N3-C4-O5-C6 0°; C4-O5-C6-C7 91°; O5-C6-C7-N8 60°; N8 on C9 equatorial; C7 on C14 equatorial	0.00
2	N3-C4-O5-C6 -3°; C4-O5-C6-C7 -180°; O5-C6-C7-N8 57°; N8 on C9 equatorial; C7 on C14 equatorial	0.89
3	N3-C4-O5-C6 3°; C4-O5-C6-C7 179°; O5-C6-C7-N8 -72°	5.48

c1cnc(OC[C@@H]2N[C@H]3CNCC[C@@H]32)cn1

conformer	shape	relative energy (kJ/mol)
1	N3-C4-O5-C6 1°; C4-O5-C6-C7 -178°; O5-C6-C7-N8 -66°; N8 on C9 equatorial; C7 on C14 equatorial	0.00
2	N3-C4-O5-C6 0°; C4-O5-C6-C7 178°; O5-C6-C7-N8 172°; N8 on C9 equatorial; C7 on C14 equatorial	1.85
3	N3-C4-O5-C6 -1°; C4-O5-C6-C7 180°; O5-C6-C7-N8 173°; N8 on C9 equatorial; C7 on C14 equatorial	1.98
4	N3-C4-O5-C6 -8°; C4-O5-C6-C7 98°; O5-C6-C7-N8 -77°; N8 on C9 equatorial; C7 on C14 equatorial	2.46
5	N3-C4-O5-C6 1°; C4-O5-C6-C7 80°; O5-C6-C7-N8 167°; N8 on C9 equatorial; C7 on C14 equatorial	3.92

c1cnc(OC[C@@H]2N[C@H]3CNCC[C@H]32)cn1

conformer	shape	relative energy (kJ/mol)
1	N3-C4-O5-C6 -1°; C4-O5-C6-C7 -180°; O5-C6-C7-N8 -68°	0.00
2	N3-C4-O5-C6 -5°; C4-O5-C6-C7 96°; O5-C6-C7-N8 -78°	2.39
3	N3-C4-O5-C6 -1°; C4-O5-C6-C7 -179°; O5-C6-C7-N8 54°	3.37
4	N3-C4-O5-C6 -2°; C4-O5-C6-C7 -105°; O5-C6-C7-N8 175°	6.16
5	N3-C4-O5-C6 2°; C4-O5-C6-C7 125°; O5-C6-C7-N8 170°	9.47

c1cnc(OCCC[C@@H]2NCCC[C@@H]3CCCCS[C@@H]32)nn1

conformer	shape	relative energy (kJ/mol)
1	N3-C4-O5-C6 -175°; C4-O5-C6-C7 74°; O5-C6-C7-C8 54°; C6-C7-C8-C9 -166°; C7-C8-C9-N10 -164°	0.00
2	N3-C4-O5-C6 -177°; C4-O5-C6-C7 101°; O5-C6-C7-C8 -63°; C6-C7-C8-C9 -69°; C7-C8-C9-N10 -74°	2.30
3	N3-C4-O5-C6 -171°; C4-O5-C6-C7 69°; O5-C6-C7-C8 53°; C6-C7-C8-C9 -172°; C7-C8-C9-N10 176°	2.82
4	N3-C4-O5-C6 -180°; C4-O5-C6-C7 172°; O5-C6-C7-C8 -61°; C6-C7-C8-C9 -63°; C7-C8-C9-N10 -140°	3.89
5	N3-C4-O5-C6 -179°; C4-O5-C6-C7 -180°; O5-C6-C7-C8 -178°; C6-C7-C8-C9 178°; C7-C8-C9-N10 -69°	6.08

c1cnc(OCCC[C@@H]2NCCC[C@H]3CCCCS[C@H]32)nn1

conformer	shape	relative energy (kJ/mol)
1	N3-C4-O5-C6 -2°; C4-O5-C6-C7 129°; O5-C6-C7-C8 -92°; C6-C7-C8-C9 52°; C7-C8-C9-N10 -172°	0.00
2	N3-C4-O5-C6 4°; C4-O5-C6-C7 81°; O5-C6-C7-C8 61°; C6-C7-C8-C9 -179°; C7-C8-C9-N10 -65°	2.80
3	N3-C4-O5-C6 -6°; C4-O5-C6-C7 -79°; O5-C6-C7-C8 -49°; C6-C7-C8-C9 -63°; C7-C8-C9-N10 -65°	5.10
4	N3-C4-O5-C6 18°; C4-O5-C6-C7 105°; O5-C6-C7-C8 -53°; C6-C7-C8-C9 -64°; C7-C8-C9-N10 -76°	5.36
5	N3-C4-O5-C6 179°; C4-O5-C6-C7 -180°; O5-C6-C7-C8 -65°; C6-C7-C8-C9 177°; C7-C8-C9-N10 -174°	5.37

c1cnc(OCN2CNCC[C@@H]3CCCC[C@@H]32)cn1

conformer	shape	relative energy (kJ/mol)
1	N3-C4-O5-C6 1°; C4-O5-C6-N7 180°; O5-C6-N7-C8 -66°; C11 on C12 axial; N7 on C17 equatorial	0.00
2	N3-C4-O5-C6 19°; C4-O5-C6-N7 76°; O5-C6-N7-C8 70°; C11 on C12 axial; N7 on C17 equatorial	10.27
3	N3-C4-O5-C6 3°; C4-O5-C6-N7 176°; O5-C6-N7-C8 102°; C11 on C12 axial; N7 on C17 equatorial	11.23
4	N3-C4-O5-C6 6°; C4-O5-C6-N7 108°; O5-C6-N7-C8 -64°; C11 on C12 equatorial; N7 on C17 axial	13.61
5	N3-C4-O5-C6 -3°; C4-O5-C6-N7 -180°; O5-C6-N7-C8 -71°; C11 on C12 equatorial; N7 on C17 axial	26.93